Geometry and vibrations (calculated, isolated molecules, Å, at the energy minimum)

**C[Si](C)(C)[C@@H]1NCN[C@@H]2CCS[C@H]12, C9H20N2SSi**

Harmonic vibrations (cm^-1): 40, 84, 89, 120, 145, 151, 156, 174, 177, 190, 198, 202, 227, 269, 323, 349, 366, 403, 535, 562, 579, 632, 647, 680, 699, 705, 708, 730, 749, 758, 768, 815, 827, 852, 866, 870, 883, 907, 948, 965, 1003, 1026, 1059, 1068, 1107, 1124, 1137, 1171, 1193, 1217, 1252, 1268, 1285, 1287, 1293, 1302, 1312, 1329, 1345, 1358, 1370, 1393, 1457, 1462, 1463, 1469, 1471, 1480, 1482, 1486, 1490, 1509, 1524, 2962, 3023, 3027, 3027, 3027, 3040, 3043, 3058, 3063, 3104, 3105, 3108, 3108, 3109, 3109, 3116, 3122, 3126, 3495, 3501
Zero-point energy: 179.9 kcal/mol
Entropy at 298.15 K (vibrations below 60 cm^-1 counted as 60): 515.3 J/(mol K)
Rotational constants (GHz): 1.024, 0.469, 0.393

33
C[Si](C)(C)[C@@H]1NCN[C@@H]2CCS[C@H]12
H 2.708 -2.598 0.206
C -0.974 2.521 1.156
Si -0.364 1.975 -0.522
H -2.493 2.211 -1.739
H -1.760 -0.217 0.812
H -1.129 2.403 -2.842
C 1.743 -2.784 0.679
H -1.590 3.729 -1.775
H -0.343 2.150 1.963
C -1.745 -1.883 -0.340
H 0.767 -2.510 -1.238
H -1.994 2.176 1.334
H -1.746 -2.088 -1.413
S 1.152 -0.346 1.658
C 1.683 -2.056 2.023
H 2.649 -2.034 2.520
N -0.661 -2.655 0.255
H 1.713 -0.385 -0.682
H -2.686 -2.237 0.076
C 0.648 -2.199 -0.195
H -0.984 3.612 1.210
C 1.389 2.564 -0.799
H 1.618 -3.859 0.804
H 1.442 3.653 -0.755
H 0.964 -2.514 2.699
H -0.381 -0.107 -1.747
N -1.667 -0.440 -0.173
H 1.761 2.255 -1.778
C -0.391 0.083 -0.663
H -0.718 -2.557 1.262
H 2.063 2.166 -0.039
C -1.498 2.644 -1.844
C 0.827 -0.674 -0.114

**C[Si](C)(C)[C@@H]1NCN[C@H]2CCS[C@@H]21, C9H20N2SSi**

Harmonic vibrations (cm^-1): 46, 82, 91, 131, 142, 157, 164, 182, 187, 215, 217, 220, 234, 263, 311, 360, 404, 446, 448, 523, 554, 569, 658, 668, 681, 694, 700, 703, 769, 778, 792, 823, 846, 863, 864, 872, 880, 893, 977, 983, 1013, 1027, 1073, 1094, 1127, 1139, 1164, 1178, 1208, 1219, 1254, 1276, 1281, 1286, 1293, 1296, 1315, 1318, 1350, 1367, 1396, 1416, 1455, 1456, 1460, 1461, 1469, 1470, 1479, 1492, 1499, 1507, 1508, 2963, 2969, 3007, 3021, 3023, 3026, 3028, 3048, 3070, 3099, 3099, 3102, 3103, 3110, 3118, 3120, 3123, 3130, 3491, 3499
Zero-point energy: 180.0 kcal/mol
Entropy at 298.15 K (vibrations below 60 cm^-1 counted as 60): 511.4 J/(mol K)
Rotational constants (GHz): 0.863, 0.554, 0.416

33
C[Si](C)(C)[C@@H]1NCN[C@H]2CCS[C@@H]21
H 0.496 3.731 -1.563
H -0.225 -3.582 1.039
C -0.494 -1.738 -0.002
H -2.010 2.657 -0.170
C -0.990 -2.810 0.946
C 0.439 -1.053 -2.075
C 0.726 2.683 1.476
H 1.990 2.788 -1.541
H -1.999 1.113 0.682
N -0.022 -2.210 -1.293
S 0.040 -0.760 2.392
H 0.322 3.697 1.446
C -1.595 1.646 -0.179
H -1.946 1.156 -1.087
H -2.200 -1.648 2.330
H -1.284 -0.980 -0.113
H 2.182 0.403 0.362
H 1.468 -1.838 0.792
H -1.912 -3.280 0.599
H -0.772 -2.678 -1.790
H 1.808 2.762 1.588
H 0.627 2.234 -2.498
H 2.323 -1.014 -1.396
N 1.542 -0.368 -1.444
C 0.677 -1.085 0.720
H 0.328 2.186 2.360
H -1.095 -2.770 3.132
H 0.755 -1.404 -3.056
C 1.225 0.101 -0.077
C 0.902 2.718 -1.562
Si 0.272 1.763 -0.087
H -0.366 -0.318 -2.212
C -1.212 -2.101 2.284

**C[Si](C)(C)[C@@H]1NCN[C@H]2CCS[C@H]21, C9H20N2SSi**

Harmonic vibrations (cm^-1): 31, 65, 112, 117, 146, 158, 162, 181, 190, 208, 213, 218, 231, 285, 311, 350, 382, 413, 461, 518, 558, 593, 635, 679, 695, 700, 703, 726, 758, 768, 786, 823, 836, 861, 864, 869, 887, 895, 965, 985, 1005, 1032, 1049, 1106, 1111, 1127, 1158, 1172, 1194, 1206, 1238, 1251, 1284, 1288, 1296, 1298, 1311, 1325, 1337, 1368, 1387, 1418, 1457, 1458, 1463, 1468, 1474, 1476, 1479, 1488, 1501, 1505, 1518, 2980, 3004, 3023, 3024, 3028, 3028, 3048, 3056, 3064, 3089, 3099, 3101, 3103, 3109, 3110, 3119, 3121, 3127, 3494, 3520
Zero-point energy: 179.9 kcal/mol
Entropy at 298.15 K (vibrations below 60 cm^-1 counted as 60): 513.5 J/(mol K)
Rotational constants (GHz): 0.890, 0.506, 0.381

33
C[Si](C)(C)[C@@H]1NCN[C@H]2CCS[C@H]21
H -1.106 0.811 -2.995
C -0.935 0.268 2.110
H 2.272 -0.418 -3.565
C -0.966 -0.265 -2.893
H 0.264 -0.097 3.721
H -0.823 -0.687 -3.890
H -1.367 -1.113 0.511
H -1.140 2.128 3.221
N 0.215 -0.361 2.745
N 1.459 -0.593 0.717
H 1.709 0.986 2.002
H -3.178 1.978 1.920
H 0.627 1.098 -0.140
H 1.556 -2.841 -1.170
H 1.983 1.104 -2.725
Si 0.515 -0.674 -1.831
C -1.038 1.793 2.188
C 1.477 -0.084 2.068
H 2.273 -0.569 2.631
H -2.253 3.186 1.017
C -2.261 2.156 1.362
C 0.647 -2.537 -1.692
H -1.888 -0.681 -2.485
H 2.923 -0.167 -1.940
C 2.068 0.025 -2.589
H 1.307 -1.595 0.762
H 0.675 -2.986 -2.686
C 0.383 0.031 -0.072
H -1.832 -0.145 2.580
H -0.208 -2.966 -1.165
C -0.988 -0.095 0.615
S -2.220 1.052 -0.095
H -0.148 2.258 1.764

**CN(C)c1ccns1, C5H8N2S**

Harmonic vibrations (cm^-1): 72, 154, 180, 194, 249, 312, 373, 437, 535, 559, 618, 713, 762, 770, 834, 921, 951, 1073, 1086, 1127, 1164, 1172, 1243, 1287, 1336, 1385, 1450, 1463, 1494, 1497, 1502, 1513, 1524, 1582, 2993, 2996, 3088, 3099, 3135, 3142, 3195, 3244
Zero-point energy: 80.7 kcal/mol
Entropy at 298.15 K (vibrations below 60 cm^-1 counted as 60): 369.9 J/(mol K)
Rotational constants (GHz): 3.556, 1.444, 1.047

16
CN(C)c1ccns1
H 1.330 -0.016 1.791
H 0.682 1.575 1.348
C 0.418 0.565 1.680
H -2.488 -0.401 0.286
H -2.023 1.310 0.378
C -1.865 0.318 0.817
H 2.345 -0.861 -2.822
H -2.181 0.335 1.857
H -0.067 0.626 2.651
N -0.478 -0.099 0.753
N 0.289 -0.941 -2.919
C 1.348 -0.402 -0.906
H 2.202 -0.211 -0.278
C 1.421 -0.749 -2.273
C 0.031 -0.349 -0.497
S -0.962 -0.700 -1.865

**CCc1ccc(Br)c(N)c1C(=O)O, C9H10BrNO2**

Harmonic vibrations (cm^-1): 43, 71, 84, 123, 174, 196, 218, 249, 278, 299, 330, 369, 416, 422, 432, 483, 568, 577, 588, 607, 622, 660, 710, 747, 801, 818, 825, 831, 950, 960, 1027, 1087, 1096, 1108, 1123, 1176, 1222, 1267, 1284, 1323, 1337, 1360, 1389, 1411, 1459, 1501, 1505, 1509, 1521, 1598, 1621, 1650, 1760, 3043, 3057, 3112, 3134, 3143, 3186, 3208, 3567, 3696, 3761
Zero-point energy: 112.5 kcal/mol
Entropy at 298.15 K (vibrations below 60 cm^-1 counted as 60): 468.8 J/(mol K)
Rotational constants (GHz): 1.096, 0.349, 0.273

23
CCc1ccc(Br)c(N)c1C(=O)O
C -2.304 -0.895 0.373
C -2.361 -0.154 -0.788
C -1.273 0.616 -1.233
H -2.282 1.438 -2.781
C -0.077 0.567 -0.462
H -1.116 -1.443 2.065
H 0.788 -0.280 2.680
O 1.006 2.317 -1.690
Br -3.965 -0.159 -1.791
O 2.281 0.829 -0.649
H 2.863 -1.522 2.101
C 1.172 -0.241 1.659
H 2.926 1.417 -1.063
N -1.363 1.324 -2.394
H 1.432 -2.386 1.535
H -3.170 -1.459 0.687
C -1.146 -0.888 1.138
H -0.698 2.067 -2.522
C 2.026 -1.482 1.404
H 1.783 0.652 1.584
H 2.422 -1.477 0.392
C -0.023 -0.172 0.738
C 1.078 1.332 -0.983

**NS(=O)(=O)C1(C(F)F)CCCC1, C6H11F2NO2S**

Harmonic vibrations (cm^-1): 74, 86, 97, 165, 189, 217, 256, 280, 294, 311, 330, 386, 416, 467, 519, 530, 561, 572, 638, 657, 761, 834, 850, 886, 894, 929, 971, 981, 1041, 1070, 1083, 1095, 1117, 1141, 1156, 1196, 1223, 1262, 1279, 1283, 1330, 1356, 1362, 1370, 1389, 1409, 1422, 1488, 1494, 1500, 1518, 1598, 3058, 3060, 3062, 3065, 3114, 3119, 3125, 3130, 3136, 3547, 3665
Zero-point energy: 115.0 kcal/mol
Entropy at 298.15 K (vibrations below 60 cm^-1 counted as 60): 441.2 J/(mol K)
Rotational constants (GHz): 1.081, 0.871, 0.635

23
NS(=O)(=O)C1(C(F)F)CCCC1
C 0.087 -1.941 -0.817
C -1.292 1.190 -0.649
H -1.636 -1.176 0.330
H -0.990 2.178 -0.986
H 1.808 0.938 -0.950
S 0.543 1.245 1.333
O 1.703 0.520 1.738
H 2.100 -1.379 -0.284
O 0.606 2.622 0.961
C -0.142 0.374 -0.086
H -0.541 -1.942 -1.709
H -0.559 0.217 2.979
F -2.284 1.345 0.278
F -1.853 0.520 -1.689
H 1.876 -1.539 -2.029
H 0.571 0.496 -2.123
H -0.129 -1.341 1.236
N -0.510 1.137 2.569
C 0.988 0.251 -1.145
H -1.410 1.548 2.372
C 1.400 -1.219 -1.104
H 0.221 -2.971 -0.493
C -0.554 -1.072 0.268